Computed conformers (isolated molecules, atoms numbered as in the SMILES, hydrogens last, ±0.1 kcal/mol):

C=CC(=C)C(=O)O

| conformer | shape | energy above the lowest (kcal/mol) |
| --- | --- | --- |
| 1 | C1-C2-C3-C4 180°; C2-C3-C5-O6 -1°; C3-C5-O7-H13 180° | 0.00 |
| 2 | C1-C2-C3-C4 -30°; C2-C3-C5-O6 4°; C3-C5-O7-H13 -180° | 0.39 |
| 3 | C1-C2-C3-C4 -35°; C2-C3-C5-O6 -176°; C3-C5-O7-H13 180° | 0.93 |
| 4 | C1-C2-C3-C4 -176°; C2-C3-C5-O6 -161°; C3-C5-O7-H13 178° | 1.31 |
| 5 | C1-C2-C3-C4 -161°; C2-C3-C5-O6 -149°; C3-C5-O7-H13 -1° | 4.50 |

CC(C)(C)[C@]1(F)CNCS1

| conformer | shape | energy above the lowest (kcal/mol) |
| --- | --- | --- |
| 1 | C1-C2-C5-F6 -60° | 0.00 |
| 2 | C1-C2-C5-F6 -59° | 5.31 |

CSC[C@](N)(O)CN

| conformer | shape | energy above the lowest (kcal/mol) |
| --- | --- | --- |
| 1 | C1-S2-C3-C4 78°; S2-C3-C4-N5 56°; C3-C4-N5-H14 -52°; C3-C4-O6-H16 -85°; C3-C4-C7-N8 71°; hydrogen bond O6-H···N8 2.10 Å | 0.00 |
| 2 | C1-S2-C3-C4 80°; S2-C3-C4-N5 54°; C3-C4-N5-H14 54°; C3-C4-O6-H16 -159°; C3-C4-C7-N8 168°; hydrogen bond O6-H···N8 2.10 Å | 0.17 |
| 3 | C1-S2-C3-C4 72°; S2-C3-C4-N5 -76°; C3-C4-N5-H14 -58°; C3-C4-O6-H16 -82°; C3-C4-C7-N8 62°; hydrogen bond O6-H···N8 2.20 Å | 0.34 |
| 4 | C1-S2-C3-C4 -92°; S2-C3-C4-N5 -56°; C3-C4-N5-H14 48°; C3-C4-O6-H16 -157°; C3-C4-C7-N8 167°; hydrogen bond O6-H···N8 2.08 Å | 0.57 |
| 5 | C1-S2-C3-C4 -82°; S2-C3-C4-N5 -178°; C3-C4-N5-H14 -61°; C3-C4-O6-H16 -164°; C3-C4-C7-N8 176°; hydrogen bond O6-H···N8 2.21 Å | 0.59 |

C[Si](C)(C)c1cncc2c(O)cc(CN)nc12

| conformer | shape | energy above the lowest (kcal/mol) |
| --- | --- | --- |
| 1 | C1-Si2-C5-C6 118°; C9-C10-O11-H29 180°; C12-C13-C14-N15 -32°; C13-C14-N15-H33 -74° | 0.00 |
| 2 | C1-Si2-C5-C6 1°; C9-C10-O11-H29 -180°; C12-C13-C14-N15 -161°; C13-C14-N15-H33 -51° | 0.12 |
| 3 | C1-Si2-C5-C6 -118°; C9-C10-O11-H29 0°; C12-C13-C14-N15 -159°; C13-C14-N15-H33 64° | 1.04 |
| 4 | C1-Si2-C5-C6 1°; C9-C10-O11-H29 1°; C12-C13-C14-N15 156°; C13-C14-N15-H33 42° | 1.56 |